**Reaction thermochemistry (computed, isolated molecules, 298.15 K, from a machine-learned potential, ±0.9 kcal/mol)**

reaction	type	reaction enthalpy (kcal/mol)	Gibbs energy of reaction (kcal/mol)
N#Cc1ccc2ccc(C(=O)O)cc2n1 + chlorine, ClCl ⇌ N#Cc1ccc2cc(Cl)c(C(=O)O)cc2n1 + hydrogen chloride, Cl	chlorination of the aromatic ring	-22.9	-22.4
N#Cc1ccc2ccc(C(=O)O)cc2n1 + nitric acid, O[N+](=O)[O-] ⇌ N#Cc1nc2cc(C(=O)O)ccc2cc1[N+](=O)[O-] + water, O	nitration of the aromatic ring with nitric acid	-21.2	-19.7